Tautomeric equilibria, computed (gas phase, 298.15 K, ±0.5 kcal/mol)

tautomer A: tautomer B; ΔH (A to B) (kcal/mol); ΔG (A to B) (kcal/mol); B at equilibrium (%)
- CN(C)c1cc(=O)[nH]c(C=O)n1: CN(C)c1cc(O)nc(C=O)n1; 2.5; 2.0; 3
- CN(C)C1=NC(C=O)=NC(=O)C1: CN(C)c1cc(O)nc(C=O)n1; -16.2; -15.5; >99
- CN(C)c1cc(=O)nc(C=O)[nH]1: CN(C)c1cc(O)nc(C=O)n1; -10.2; -10.7; >99
- CN(C)c1nc(C(=N)O)cc([N+](=O)[O-])n1: CN(C)c1nc(C(N)=O)cc([N+](=O)[O-])n1; -11.6; -12.1; >99
- CN(C)c1nc(C=O)cc(C(=N)O)n1: CN(C)c1nc(C=O)cc(C(N)=O)n1; -11.5; -12.0; >99